## Bond lengths and angles (computed, isolated molecules, atoms numbered as in the SMILES, hydrogens last)

### COP(=O)(OC)OC/C=C/CS(C)(=O)=O

bond: length (Å)
C1-O2: 1.440
O2-P3: 1.577
P3=O4: 1.462
P3-O5: 1.569
O5-C6: 1.433
P3-O7: 1.569
O7-C8: 1.441
C8-C9: 1.493
C9=C10: 1.332
C10-C11: 1.490
C11-S12: 1.790
S12-C13: 1.760
S12=O14: 1.438
S12=O15: 1.434

angle: value (degrees)
C1-O2-P3: 120.4
O2-P3-O4: 113.3
O2-P3-O5: 107.3
O2-P3-O7: 103.1
O4-P3-O5: 114.8
O4-P3-O7: 118.5
O5-P3-O7: 98.0
P3-O5-C6: 118.4
P3-O7-C8: 120.3
O7-C8-C9: 112.1
C8-C9-C10: 122.3
C9-C10-C11: 123.9
C10-C11-S12: 112.3
C11-S12-C13: 104.2

### COP(=O)(OC)OC/C=C\CS(C)(=O)=O

bond: length (Å)
C1-O2: 1.444
O2-P3: 1.569
P3=O4: 1.459
P3-O5: 1.570
O5-C6: 1.436
P3-O7: 1.578
O7-C8: 1.443
C8-C9: 1.500
C9=C10: 1.335
C10-C11: 1.492
C11-S12: 1.786
S12-C13: 1.764
S12=O14: 1.437
S12=O15: 1.435

angle: value (degrees)
C1-O2-P3: 119.8
O2-P3-O4: 115.7
O2-P3-O5: 103.3
O2-P3-O7: 102.6
O4-P3-O5: 116.3
O4-P3-O7: 115.2
O5-P3-O7: 101.8
P3-O5-C6: 117.9
P3-O7-C8: 118.5
O7-C8-C9: 109.8
C8-C9-C10: 126.1
C9-C10-C11: 125.4
C10-C11-S12: 112.7
C11-S12-C13: 105.5

### CS(=O)(=O)C/C=C\CBr

bond: length (Å)
C1-S2: 1.764
S2=O3: 1.434
S2=O4: 1.433
S2-C5: 1.788
C5-C6: 1.491
C6=C7: 1.337
C7-C8: 1.484
C8-Br9: 1.964

angle: value (degrees)
C1-S2-O3: 108.2
C1-S2-O4: 108.5
C1-S2-C5: 104.0
O3-S2-O4: 120.2
O3-S2-C5: 107.5
O4-S2-C5: 107.1
S2-C5-C6: 112.0
C5-C6-C7: 125.9
C6-C7-C8: 125.7
C7-C8-Br9: 110.3

### CS(=O)(=O)C/C=C/CC1CC1

bond: length (Å)
C1-S2: 1.767
S2=O3: 1.435
S2=O4: 1.434
S2-C5: 1.785
C5-C6: 1.491
C6=C7: 1.333
C7-C8: 1.496
C8-C9: 1.511
C9-C10: 1.501
C10-C11: 1.507
C11-C9: 1.500

angle: value (degrees)
C1-S2-O3: 107.9
C1-S2-O4: 108.3
C1-S2-C5: 103.9
O3-S2-O4: 120.1
O3-S2-C5: 107.8
O4-S2-C5: 107.7
S2-C5-C6: 111.9
C5-C6-C7: 123.4
C6-C7-C8: 124.2
C7-C8-C9: 111.2
C8-C9-C10: 118.6
C8-C9-C11: 119.5
C10-C9-C11: 60.3
C9-C10-C11: 59.8

### CS(=O)(=O)C/C=C\CC=O

bond: length (Å)
C1-S2: 1.763
S2=O3: 1.438
S2=O4: 1.433
S2-C5: 1.796
C5-C6: 1.499
C6=C7: 1.335
C7-C8: 1.492
C8-C9: 1.513
C9=O10: 1.207

angle: value (degrees)
C1-S2-O3: 107.7
C1-S2-O4: 108.9
C1-S2-C5: 105.0
O3-S2-O4: 119.4
O3-S2-C5: 107.8
O4-S2-C5: 107.2
S2-C5-C6: 115.3
C5-C6-C7: 126.4
C6-C7-C8: 126.0
C7-C8-C9: 111.8
C8-C9-O10: 124.0

### CS(=O)(=O)C/C=C\CC=[N+]=[N-]

bond: length (Å)
C1-S2: 1.765
S2=O3: 1.433
S2=O4: 1.436
S2-C5: 1.788
C5-C6: 1.496
C6=C7: 1.336
C7-C8: 1.501
C8-C9: 1.503
C9=N10: 1.294
N10=N11: 1.142

angle: value (degrees)
C1-S2-O3: 108.4
C1-S2-O4: 107.9
C1-S2-C5: 104.1
O3-S2-O4: 119.8
O3-S2-C5: 107.5
O4-S2-C5: 108.1
S2-C5-C6: 113.5
C5-C6-C7: 125.5
C6-C7-C8: 126.9
C7-C8-C9: 111.4
C8-C9-N10: 119.7
C9-N10-N11: 178.7